Computed deprotonation enthalpies (gas phase, 298.15 K, from a machine-learned potential, ±0.6 kcal/mol)

**N#CC(CC1CO1)c1ccc(Cl)cc1**

ion formed	atom	deprotonation enthalpy (kcal/mol)
N#C[C-](CC1CO1)c1ccc(Cl)cc1	C	343.3

**NCc1cccc(S(=O)(=O)NCC=O)c1**

ion formed	atom	deprotonation enthalpy (kcal/mol)
NCc1cccc(S(=O)(=O)N[CH-]C=O)c1	C	334.8
NCc1cccc(S(=O)(=O)[N-]CC=O)c1	N	335.2
[NH-]Cc1cccc(S(=O)(=O)NCC=O)c1	N	373.9